**Geometry, computed (gas phase, Å, at the energy minimum)**

O=C(Nc1cnno1)[C@]12CCSC[C@H]1CCN2, C10H14N4O2S

31
O=C(Nc1cnno1)[C@]12CCSC[C@H]1CCN2
N -0.010 1.452 1.293
C -1.312 -1.336 0.415
H -2.050 0.323 -1.332
S -0.046 -3.568 -0.636
H -0.967 1.846 -2.695
H 1.377 0.377 -2.935
O -0.005 3.242 2.715
H 1.456 -1.104 -1.084
C 1.753 1.949 3.011
C 0.606 2.143 2.302
H -1.148 -2.162 -2.262
N 0.858 3.773 3.788
H 0.463 -2.667 -2.742
H -1.742 -0.864 1.301
O 1.547 -0.192 1.106
C 0.386 0.103 -2.579
H -0.170 -0.299 -3.428
H 2.490 1.176 2.946
C -0.368 1.293 -1.976
C -0.416 -0.325 -0.312
H 0.330 1.994 -1.515
H -1.206 -3.241 1.407
C -0.562 -2.595 0.815
C -0.122 -2.282 -1.908
H -0.854 1.814 0.867
H 0.316 -2.343 1.407
H -2.144 -1.600 -0.243
C 0.441 -0.947 -1.448
N -1.224 0.740 -0.917
C 0.502 0.305 0.744
N 1.823 2.995 3.896

Rotational constants (GHz): 0.908, 0.246, 0.218

CS(=O)(=O)COC(=O)/C=C/OC(F)(F)F, C6H7F3O5S

22
CS(=O)(=O)COC(=O)/C=C/OC(F)(F)F
F 5.542 -0.483 -1.123
H -1.895 -0.184 -1.441
C 1.410 0.570 0.286
F 4.565 -1.867 0.208
C 2.298 -0.358 -0.062
H 2.068 -1.414 -0.063
H -3.652 -0.333 -1.717
H -2.321 1.677 2.119
H -2.874 -1.272 -0.405
O -4.481 0.750 0.746
C 4.386 -1.008 -0.791
H -2.087 -0.088 1.877
C -2.860 -0.347 -0.971
O 3.559 0.011 -0.435
F 3.903 -1.693 -1.823
S -3.228 1.004 0.101
C -2.018 0.897 1.425
O -0.317 -1.017 0.726
C 0.070 0.124 0.682
H 1.643 1.623 0.283
O -3.003 2.221 -0.615
O -0.704 1.191 0.994

Rotational constants (GHz): 1.716, 0.163, 0.162

CS(=O)(=O)COC(=O)/C=C\OC(F)(F)F, C6H7F3O5S

22
CS(=O)(=O)COC(=O)/C=C\OC(F)(F)F
C 1.041 -0.614 2.256
O -1.148 -1.883 2.953
O 0.935 -1.183 0.969
H -0.976 1.578 2.436
C -1.502 0.629 2.401
O 0.585 0.875 0.108
C -0.021 1.257 -3.929
H 1.418 0.405 2.223
F -1.127 0.702 -4.418
C 0.409 -0.497 -2.504
H -2.411 0.666 2.998
O -0.158 -0.178 4.476
H 1.685 -1.257 2.850
H 0.770 -2.122 -1.275
F -0.166 2.560 -3.905
F 0.977 0.942 -4.752
H 0.358 -1.089 -3.406
C 0.638 -1.053 -1.314
O 0.227 0.846 -2.658
H -1.729 0.344 1.379
C 0.709 -0.311 -0.049
S -0.514 -0.618 3.159

Rotational constants (GHz): 1.508, 0.188, 0.182